Reaction thermochemistry, computed (isolated molecules, 298.15 K, machine-learned potential, ±3 kJ/mol)

reaction: reaction enthalpy (kJ/mol) | ΔG (kJ/mol) | log10 K
- CC(=O)OC1CCCC(S)N1 + ClCl → CC(=O)OC1CCC(Cl)C(S)N1 + Cl: -120 | -118 | 20.7